Conformers (calculated, gas phase, atoms numbered as in the SMILES, hydrogens last, machine-learned potential, ±0.1 kcal/mol)

**C#C[C@@H]1CCSC[C@H]1N(C(C)=O)[C@H]1CCCCSC1**

conformer: shape | energy above the lowest (kcal/mol)
1: C7-C8-N9-C10 -120°; C8-N9-C10-C11 0°; C8-N9-C13-C14 117°; C2 on C3 equatorial; N9 on C8 equatorial | 0.00
2: C7-C8-N9-C10 67°; C8-N9-C10-C11 179°; C8-N9-C13-C14 -65°; C2 on C3 equatorial; N9 on C8 equatorial | 0.40
3: C7-C8-N9-C10 66°; C8-N9-C10-C11 -180°; C8-N9-C13-C14 -59°; C2 on C3 equatorial; N9 on C8 equatorial | 0.91
4: C7-C8-N9-C10 64°; C8-N9-C10-C11 -177°; C8-N9-C13-C14 -45°; C2 on C3 equatorial; N9 on C8 equatorial | 3.13
5: C7-C8-N9-C10 58°; C8-N9-C10-C11 -175°; C8-N9-C13-C14 96°; C2 on C3 equatorial; N9 on C8 equatorial | 3.66

**C#C[C@@H]1CCc2[nH]c([C@@H](N)C(=O)OC)nc21**

1: N7-C8-C9-N10 27°; C8-C9-N10-H25 81°; C8-C9-C11-O12 -91°; C9-C11-O13-C14 -173° | 0.00
2: N7-C8-C9-N10 -168°; C8-C9-N10-H25 -39°; C8-C9-C11-O12 63°; C9-C11-O13-C14 178°; hydrogen bond N7-H···O12 2.23 Å | 0.64
3: N7-C8-C9-N10 -131°; C8-C9-N10-H25 -43°; C8-C9-C11-O12 7°; C9-C11-O13-C14 180°; hydrogen bond N7-H···O12 2.03 Å | 0.78

**C#C[C@@H]1CCc2[nH]c([C@H](N)C(=O)OC)nc21**

1: N7-C8-C9-N10 -24°; C8-C9-N10-H25 -82°; C8-C9-C11-O12 90°; C9-C11-O13-C14 174° | 0.00
2: N7-C8-C9-N10 83°; C8-C9-N10-H25 58°; C8-C9-C11-O12 56°; C9-C11-O13-C14 -178°; hydrogen bond N7-H···O12 2.20 Å | 0.72
3: N7-C8-C9-N10 170°; C8-C9-N10-H25 -74°; C8-C9-C11-O12 -62°; C9-C11-O13-C14 -179°; hydrogen bond N7-H···O12 2.24 Å | 0.85
4: N7-C8-C9-N10 170°; C8-C9-N10-H25 41°; C8-C9-C11-O12 -64°; C9-C11-O13-C14 -178°; hydrogen bond N7-H···O12 2.25 Å | 0.87